Calculated positions (bohr), relaxed molecules. Atoms in no particular order

Positions:
H1 -1.698 -6.351 -1.552
N2 -1.366 -3.265 0.055
H3 2.788 2.613 1.385
C4 -0.742 0.691 2.159
H5 1.963 0.358 -2.516
H6 -2.233 0.206 -2.696
C7 0.846 2.613 0.689
O8 -0.424 -5.656 -0.459
H9 -0.551 1.003 4.185
H10 1.776 3.619 -3.137
C11 0.869 2.070 -2.135
C12 -0.012 -1.968 1.554
Br13 3.054 -3.172 2.939
H14 0.057 4.485 1.029
O15 -1.599 1.846 -3.158
H16 -2.726 0.905 1.658

Bonds of each atom but hydrogen, with their lengths:
N2: O8 2.621, C12 2.401
C4: C7 2.894, H9 2.059, C12 2.823, H16 2.057
C7: H3 2.063, C4 2.894, C11 2.876, H14 2.060
O8: H1 1.817, N2 2.621
C11: H5 2.067, C7 2.876, H10 2.056, O15 2.681
C12: N2 2.401, C4 2.823, Br13 3.573
Br13: C12 3.573
O15: H6 1.818, C11 2.681

Double bond: N2=C12

C12=N2 Z: Br13 and O8 on the same side

SMILES: OCCC/C(Br)=N/O

Atoms in the order of the SMILES: O15, C11, C7, C4, C12, Br13, N2, O8

Positions:
C1 3.025 1.912 -1.830
C2 1.803 -0.265 -2.332
C3 -5.040 -4.509 4.248
H4 -6.762 -5.501 3.707
H5 -4.450 -5.077 6.129
H6 4.703 9.905 -0.808
H7 2.599 -1.461 -3.788
C8 -1.364 -3.771 -1.906
H9 5.893 7.425 1.344
O10 -1.609 -0.060 0.614
C11 2.672 6.472 -0.795
C12 -2.976 -5.019 2.366
C13 -0.462 -1.190 -1.043
H14 -4.339 -6.434 -1.110
H15 -5.454 -2.491 4.220
H16 5.683 4.115 -2.761
C17 2.348 3.825 0.160
H18 1.324 7.117 -2.197
C19 4.530 8.012 -0.063
H20 -1.783 -3.681 -3.924
H21 -5.177 -3.267 -0.546
H22 0.196 -5.098 -1.673
C23 -3.640 -4.626 -0.397
H24 0.429 3.463 0.789
H25 3.605 3.515 1.770
O26 5.136 2.424 -3.171
O27 -0.895 -5.737 2.992

Bonds of each atom but hydrogen, with their lengths:
C1: C2 2.546, C17 2.842, O26 2.553
C2: C1 2.546, H7 2.045, C13 2.765
C3: H4 2.060, H5 2.052, C12 2.839, H15 2.060
C8: C13 2.867, H20 2.063, H22 2.061, C23 2.862
O10: C13 2.310
C11: C17 2.833, H18 2.049, C19 2.522
C12: C3 2.839, C23 2.869, O27 2.289
C13: C2 2.765, C8 2.867, O10 2.310
C17: C1 2.842, C11 2.833, H24 2.052, H25 2.066
C19: H6 2.042, H9 2.045, C11 2.522
C23: C8 2.862, C12 2.869, H14 2.065, H21 2.057
O26: C1 2.553, H16 1.824
O27: C12 2.289

Double bonds: C1=C2, O10=C13, C11=C19, C12=O27

C1=C2 E: O26 and C13 on opposite sides

SMILES: C=CC/C(O)=C\C(=O)CCC(C)=O

Atoms in the order of the SMILES: C19, C11, C17, C1, O26, C2, C13, O10, C8, C23, C12, C3, O27